Bond lengths and angles, calculated (isolated molecules, atoms numbered as in the SMILES, hydrogens last):

**Cc1ccnc2c(N)cnc(/C=N\O)c12**

| bond | length (Å) |
| --- | --- |
| C1-C2 | 1.504 |
| C2:C3 | 1.377 |
| C3:C4 | 1.403 |
| C4:N5 | 1.311 |
| N5:C6 | 1.358 |
| C6:C7 | 1.427 |
| C7-N8 | 1.370 |
| C7:C9 | 1.376 |
| C9:N10 | 1.343 |
| N10:C11 | 1.327 |
| C11-C12 | 1.466 |
| C12=N13 | 1.294 |
| N13-O14 | 1.364 |
| C11:C15 | 1.442 |
| C15:C2 | 1.433 |
| C15:C6 | 1.420 |
| C1-H16 | 1.087 |
| C1-H17 | 1.089 |
| C1-H18 | 1.087 |
| C3-H19 | 1.081 |
| C4-H20 | 1.083 |
| N8-H21 | 1.007 |
| N8-H22 | 1.004 |
| C9-H23 | 1.082 |
| C12-H24 | 1.074 |
| O14-H25 | 0.987 |

| angle | value (degrees) |
| --- | --- |
| C1-C2-C3 | 117.1 |
| C1-C2-C15 | 125.5 |
| C3-C2-C15 | 117.4 |
| C2-C3-C4 | 121.2 |
| C3-C4-N5 | 123.2 |
| C4-N5-C6 | 117.1 |
| N5-C6-C7 | 115.2 |
| N5-C6-C15 | 124.7 |
| C7-C6-C15 | 120.1 |
| C6-C7-N8 | 119.0 |
| C6-C7-C9 | 117.5 |
| N8-C7-C9 | 123.5 |
| C7-C9-N10 | 122.7 |
| C9-N10-C11 | 121.8 |

**Cc1ccnc2c([Si](C)(C)C)c(CO)c(F)cc12**

| bond | length (Å) |
| --- | --- |
| C1-C2 | 1.499 |
| C2:C3 | 1.371 |
| C3:C4 | 1.409 |
| C4:N5 | 1.312 |
| N5:C6 | 1.364 |
| C6:C7 | 1.435 |
| C7-Si8 | 1.913 |
| Si8-C9 | 1.875 |
| Si8-C10 | 1.867 |
| Si8-C11 | 1.868 |
| C7:C12 | 1.387 |
| C12-C13 | 1.507 |
| C13-O14 | 1.423 |
| C12:C15 | 1.413 |
| C15-F16 | 1.352 |
| C15:C17 | 1.359 |
| C17:C18 | 1.413 |
| C18:C2 | 1.423 |
| C18:C6 | 1.418 |
| C1-H19 | 1.090 |
| C1-H20 | 1.090 |
| C1-H21 | 1.087 |
| C3-H22 | 1.081 |
| C4-H23 | 1.084 |
| C9-H24 | 1.090 |
| C9-H25 | 1.090 |
| C9-H26 | 1.093 |
| C10-H27 | 1.087 |
| C10-H28 | 1.092 |
| C10-H29 | 1.092 |
| C11-H30 | 1.092 |
| C11-H31 | 1.092 |
| C11-H32 | 1.087 |
| C13-H33 | 1.081 |
| C13-H34 | 1.091 |
| O14-H35 | 0.960 |
| C17-H36 | 1.080 |

| angle | value (degrees) |
| --- | --- |
| C1-C2-C3 | 121.6 |
| C1-C2-C18 | 121.0 |
| C3-C2-C18 | 117.5 |
| C2-C3-C4 | 119.7 |
| C3-C4-N5 | 124.0 |
| C4-N5-C6 | 118.1 |
| N5-C6-C7 | 116.5 |
| N5-C6-C18 | 121.6 |
| C7-C6-C18 | 121.9 |
| C6-C7-Si8 | 115.1 |
| C6-C7-C12 | 117.7 |
| Si8-C7-C12 | 127.1 |
| C7-Si8-C9 | 113.9 |
| C7-Si8-C10 | 110.6 |

**Cc1ccnc2c1CC[C@H](S(=O)(=O)CP(C)C)C2**

| bond | length (Å) |
| --- | --- |
| C1-C2 | 1.500 |
| C2:C3 | 1.388 |
| C3:C4 | 1.388 |
| C4:N5 | 1.330 |
| N5:C6 | 1.340 |
| C6:C7 | 1.397 |
| C7-C8 | 1.508 |
| C8-C9 | 1.523 |
| C9-C10 | 1.524 |
| C10-S11 | 1.786 |
| S11=O12 | 1.439 |
| S11=O13 | 1.436 |
| S11-C14 | 1.773 |
| C14-P15 | 1.855 |
| P15-C16 | 1.836 |
| P15-C17 | 1.831 |
| C10-C18 | 1.520 |
| C7:C2 | 1.402 |
| C18-C6 | 1.509 |
| C1-H19 | 1.090 |
| C1-H20 | 1.091 |
| C1-H21 | 1.087 |
| C3-H22 | 1.082 |
| C4-H23 | 1.083 |
| C8-H24 | 1.091 |
| C8-H25 | 1.095 |
| C9-H26 | 1.092 |
| C9-H27 | 1.089 |
| C10-H28 | 1.093 |
| C14-H29 | 1.093 |
| C14-H30 | 1.090 |
| C16-H31 | 1.090 |
| C16-H32 | 1.089 |
| C16-H33 | 1.091 |
| C17-H34 | 1.091 |
| C17-H35 | 1.088 |
| C17-H36 | 1.090 |
| C18-H37 | 1.093 |
| C18-H38 | 1.090 |

| angle | value (degrees) |
| --- | --- |
| C1-C2-C3 | 120.8 |
| C1-C2-C7 | 121.1 |
| C3-C2-C7 | 118.1 |
| C2-C3-C4 | 119.3 |
| C3-C4-N5 | 123.3 |
| C4-N5-C6 | 117.6 |
| N5-C6-C7 | 123.5 |
| N5-C6-C18 | 114.4 |
| C7-C6-C18 | 122.0 |
| C6-C7-C8 | 121.4 |
| C6-C7-C2 | 118.1 |
| C8-C7-C2 | 120.5 |
| C7-C8-C9 | 113.2 |
| C8-C9-C10 | 109.3 |

**Cc1ccnc2cc(Oc3ncn[nH]3)c(C(C)(C)C)cc12**

| bond | length (Å) |
| --- | --- |
| C1-C2 | 1.499 |
| C2:C3 | 1.371 |
| C3:C4 | 1.413 |
| C4:N5 | 1.312 |
| N5:C6 | 1.364 |
| C6:C7 | 1.409 |
| C7:C8 | 1.365 |
| C8-O9 | 1.399 |
| O9-C10 | 1.337 |
| C10:N11 | 1.308 |
| N11:C12 | 1.368 |
| C12:N13 | 1.315 |
| N13:N14 | 1.363 |
| C8:C15 | 1.421 |
| C15-C16 | 1.527 |
| C16-C17 | 1.529 |
| C16-C18 | 1.535 |
| C16-C19 | 1.535 |
| C15:C20 | 1.379 |
| C20:C21 | 1.415 |
| C21:C2 | 1.424 |
| C21:C6 | 1.414 |
| N14:C10 | 1.341 |
| C1-H22 | 1.087 |
| C1-H23 | 1.090 |
| C1-H24 | 1.090 |
| C3-H25 | 1.082 |
| C4-H26 | 1.084 |
| C7-H27 | 1.080 |
| C12-H28 | 1.075 |
| N14-H29 | 1.003 |
| C17-H30 | 1.090 |
| C17-H31 | 1.090 |
| C17-H32 | 1.090 |
| C18-H33 | 1.086 |
| C18-H34 | 1.091 |
| C18-H35 | 1.091 |
| C19-H36 | 1.090 |
| C19-H37 | 1.086 |
| C19-H38 | 1.091 |
| C20-H39 | 1.078 |

| angle | value (degrees) |
| --- | --- |
| C1-C2-C3 | 121.6 |
| C1-C2-C21 | 121.2 |
| C3-C2-C21 | 117.2 |
| C2-C3-C4 | 120.1 |
| C3-C4-N5 | 124.4 |
| C4-N5-C6 | 116.5 |
| N5-C6-C7 | 117.9 |
| N5-C6-C21 | 123.6 |
| C7-C6-C21 | 118.5 |
| C6-C7-C8 | 120.2 |
| C7-C8-O9 | 118.3 |
| C7-C8-C15 | 123.4 |
| O9-C8-C15 | 118.2 |
| C8-O9-C10 | 117.1 |

**Cc1ccnc2nc(CCO)nnc12**

| bond | length (Å) |
| --- | --- |
| C1-C2 | 1.494 |
| C2:C3 | 1.370 |
| C3:C4 | 1.417 |
| C4:N5 | 1.314 |
| N5:C6 | 1.356 |
| C6:N7 | 1.350 |
| N7:C8 | 1.314 |
| C8-C9 | 1.498 |
| C9-C10 | 1.520 |
| C10-O11 | 1.412 |
| C8:N12 | 1.374 |
| N12:N13 | 1.295 |
| N13:C14 | 1.360 |
| C14:C2 | 1.423 |
| C14:C6 | 1.407 |
| C1-H15 | 1.089 |
| C1-H16 | 1.087 |
| C1-H17 | 1.088 |
| C3-H18 | 1.081 |
| C4-H19 | 1.083 |
| C9-H20 | 1.091 |
| C9-H21 | 1.092 |
| C10-H22 | 1.088 |
| C10-H23 | 1.094 |
| O11-H24 | 0.963 |

| angle | value (degrees) |
| --- | --- |
| C1-C2-C3 | 123.5 |
| C1-C2-C14 | 120.9 |
| C3-C2-C14 | 115.6 |
| C2-C3-C4 | 120.1 |
| C3-C4-N5 | 125.3 |
| C4-N5-C6 | 115.6 |
| N5-C6-N7 | 117.5 |
| N5-C6-C14 | 123.3 |
| N7-C6-C14 | 119.2 |
| C6-N7-C8 | 116.3 |
| N7-C8-C9 | 119.5 |
| N7-C8-N12 | 125.6 |
| C9-C8-N12 | 114.9 |
| C8-C9-C10 | 113.7 |

**Cc1ccnc2nncnc12**

| bond | length (Å) |
| --- | --- |
| C1-C2 | 1.494 |
| C2:C3 | 1.368 |
| C3:C4 | 1.421 |
| C4:N5 | 1.309 |
| N5:C6 | 1.359 |
| C6:N7 | 1.361 |
| N7:N8 | 1.300 |
| N8:C9 | 1.362 |
| C9:N10 | 1.311 |
| N10:C11 | 1.352 |
| C11:C2 | 1.425 |
| C11:C6 | 1.408 |
| C1-H12 | 1.089 |
| C1-H13 | 1.089 |
| C1-H14 | 1.087 |
| C3-H15 | 1.082 |
| C4-H16 | 1.083 |
| C9-H17 | 1.081 |

| angle | value (degrees) |
| --- | --- |
| C1-C2-C3 | 123.8 |
| C1-C2-C11 | 120.4 |
| C3-C2-C11 | 115.8 |
| C2-C3-C4 | 120.5 |
| C3-C4-N5 | 124.8 |
| C4-N5-C6 | 115.7 |
| N5-C6-N7 | 115.5 |
| N5-C6-C11 | 123.7 |
| N7-C6-C11 | 120.8 |
| C6-N7-N8 | 118.5 |
| N7-N8-C9 | 118.8 |
| N8-C9-N10 | 127.2 |
| C9-N10-C11 | 114.6 |
| N10-C11-C2 | 120.5 |